Calculated enthalpies of homolysis (isolated molecules, 298.15 K, machine-learned potential, ±0.5 kcal/mol)

C#CCOC(=O)O:

| bond | radicals formed | enthalpy of homolysis (kcal/mol) |
| --- | --- | --- |
| C-C | [C]#C + [CH2]OC(=O)O | 121.2 |
| C-O | C#C[CH2] + [O]C(=O)O | 74.7 |
| C-O | C#CC[O] + O=[C]O | 101.3 |
| C-O | C#CCO[C]=O + hydroxyl radical ([OH]) | 111.8 |
| C-H | [C]#CCOC(=O)O + hydrogen atom ([H]) | 133.7 |
| C-H | C#C[CH]OC(=O)O + hydrogen atom ([H]) | 88.0 |
| O-H | C#CCOC([O])=O + hydrogen atom ([H]) | 110.6 |

CSC1COC(C=O)C1:

| bond | radicals formed | enthalpy of homolysis (kcal/mol) |
| --- | --- | --- |
| C-S | methyl radical ([CH3]) + O=CC1CC([S])CO1 | 75.5 |
| C-S | C[S] + O=CC1C[CH]CO1 | 72.8 |
| C-C | CSC1C[CH]OC1 + formyl radical ([CH]=O) | 79.6 |
| C-H | [CH2]SC1COC(C=O)C1 + hydrogen atom ([H]) | 95.0 |
| C-H | CS[C]1COC(C=O)C1 + hydrogen atom ([H]) | 93.7 |
| C-H | CSC1[CH]OC(C=O)C1 + hydrogen atom ([H]) | 93.7 |
| C-H | CSC1CO[C](C=O)C1 + hydrogen atom ([H]) | 80.6 |
| C-H | CSC1COC([C]=O)C1 + hydrogen atom ([H]) | 91.7 |
| C-H | CSC1[CH]C(C=O)OC1 + hydrogen atom ([H]) | 98.6 |

CSCOCC(C)(C)C:

| bond | radicals formed | enthalpy of homolysis (kcal/mol) |
| --- | --- | --- |
| C-S | methyl radical ([CH3]) + CC(C)(C)COC[S] | 74.3 |
| C-S | C[S] + [CH2]OCC(C)(C)C | 71.4 |
| C-O | [CH2]SC + CC(C)(C)C[O] | 79.0 |
| C-O | CSC[O] + [CH2]C(C)(C)C | 86.5 |
| C-C | [CH2]OCSC + tert-butyl radical (C[C](C)C) | 85.7 |
| C-C | CSCOC[C](C)C + methyl radical ([CH3]) | 88.5 |
| C-H | [CH2]SCOCC(C)(C)C + hydrogen atom ([H]) | 94.6 |
| C-H | CS[CH]OCC(C)(C)C + hydrogen atom ([H]) | 93.4 |
| C-H | CSCO[CH]C(C)(C)C + hydrogen atom ([H]) | 96.4 |
| C-H | [CH2]C(C)(C)COCSC + hydrogen atom ([H]) | 102.5 |